Conformers, computed (gas phase, atoms numbered as in the SMILES, hydrogens last, ±0.4 kJ/mol)

CSC/C(O)=C/c1ccc(C)cc1:

conformer,shape,ΔE (kJ/mol)
1,C1-S2-C3-C4 -60°; S2-C3-C4-O5 -48°; C3-C4-O5-H19 19°; C4-C6-C7-C8 176°,0.00
2,C1-S2-C3-C4 -69°; S2-C3-C4-O5 -72°; C3-C4-O5-H19 170°; C4-C6-C7-C8 139°,10.28
3,C1-S2-C3-C4 83°; S2-C3-C4-O5 -70°; C3-C4-O5-H19 -176°; C4-C6-C7-C8 -136°,12.15
4,C1-S2-C3-C4 -81°; S2-C3-C4-O5 71°; C3-C4-O5-H19 175°; C4-C6-C7-C8 -44°,12.18
5,C1-S2-C3-C4 -153°; S2-C3-C4-O5 54°; C3-C4-O5-H19 -22°; C4-C6-C7-C8 -177°,12.28

CSC/C(O)=C\c1ccc(C)cc1:

conformer,shape,ΔE (kJ/mol)
1,C1-S2-C3-C4 -63°; S2-C3-C4-O5 -46°; C3-C4-O5-H19 20°; C4-C6-C7-C8 -139°,0.00
2,C1-S2-C3-C4 63°; S2-C3-C4-O5 44°; C3-C4-O5-H19 -19°; C4-C6-C7-C8 -41°,0.03
3,C1-S2-C3-C4 76°; S2-C3-C4-O5 -79°; C3-C4-O5-H19 179°; C4-C6-C7-C8 -43°,9.30
4,C1-S2-C3-C4 -69°; S2-C3-C4-O5 -73°; C3-C4-O5-H19 177°; C4-C6-C7-C8 52°,11.18

C[Si](C)(C)/C=C(/O)CC#N:

conformer,shape,ΔE (kJ/mol)
1,C1-Si2-C5-C6 67°; C5-C6-O7-H21 -4°; C5-C6-C8-C9 109°,0.00
2,C1-Si2-C5-C6 -178°; C5-C6-O7-H21 159°; C5-C6-C8-C9 -138°,7.26

C[Si](C)(C)/C=C(/O)CC(F)F:

conformer,shape,ΔE (kJ/mol)
1,C1-Si2-C5-C6 -59°; C5-C6-O7-H22 -1°; C5-C6-C8-C9 119°; C6-C8-C9-F10 177°,0.00
2,C1-Si2-C5-C6 -176°; C5-C6-O7-H22 -166°; C5-C6-C8-C9 112°; C6-C8-C9-F10 -177°,5.72
3,C1-Si2-C5-C6 -21°; C5-C6-O7-H22 3°; C5-C6-C8-C9 -89°; C6-C8-C9-F10 -53°,8.42
4,C1-Si2-C5-C6 30°; C5-C6-O7-H22 164°; C5-C6-C8-C9 -119°; C6-C8-C9-F10 55°,12.46

C[Si](C)(C)/C=C(\O)CC(F)F:

conformer,shape,ΔE (kJ/mol)
1,C1-Si2-C5-C6 -60°; C5-C6-O7-H22 -167°; C5-C6-C8-C9 117°; C6-C8-C9-F10 -178°,0.00
2,C1-Si2-C5-C6 -174°; C5-C6-O7-H22 5°; C5-C6-C8-C9 -119°; C6-C8-C9-F10 -177°,2.01
3,C1-Si2-C5-C6 -60°; C5-C6-O7-H22 164°; C5-C6-C8-C9 -121°; C6-C8-C9-F10 54°,4.63
4,C1-Si2-C5-C6 -176°; C5-C6-O7-H22 6°; C5-C6-C8-C9 9°; C6-C8-C9-F10 -71°,6.90
5,C1-Si2-C5-C6 58°; C5-C6-O7-H22 178°; C5-C6-C8-C9 -6°; C6-C8-C9-F10 -171°,10.92

C[Si](C)(C)/C=C(/O)Cc1ccccc1:

conformer,shape,ΔE (kJ/mol)
1,C1-Si2-C5-C6 -178°; C5-C6-O7-H25 -1°; C5-C6-C8-C9 114°; C6-C8-C9-C10 136°,0.00
2,C1-Si2-C5-C6 -62°; C5-C6-O7-H25 1°; C5-C6-C8-C9 -118°; C6-C8-C9-C10 -112°,0.49
3,C1-Si2-C5-C6 -61°; C5-C6-O7-H25 165°; C5-C6-C8-C9 -129°; C6-C8-C9-C10 -110°,1.82
4,C1-Si2-C5-C6 -161°; C5-C6-O7-H25 2°; C5-C6-C8-C9 -88°; C6-C8-C9-C10 -51°,2.47
5,C1-Si2-C5-C6 122°; C5-C6-O7-H25 -3°; C5-C6-C8-C9 103°; C6-C8-C9-C10 -43°,2.60